## Calculated bonds broken and formed (isolated molecules, 298.15 K, bond dissociation enthalpies in kJ/mol, from a machine-learned potential, ±2 kJ/mol)

CC(=O)C1CC(O)CO1 + hydrogen chloride, Cl -> CC(=O)C1CC(Cl)CO1 + water, O: ΔH -14.6 kJ/mol
  broken: C-O in CC(=O)C1CC(O)CO1 400.6, Cl-H in hydrogen chloride, Cl 431.1
  formed: C-Cl in CC(=O)C1CC(Cl)CO1 349.9, O-H in water, O 496.4